Computed conformers (gas phase, atoms numbered as in the SMILES, hydrogens last, machine-learned potential, ±0.004 eV):

**CC#C[C@@H](F)CC(=O)O**

| conformer | shape | energy above the lowest (eV) |
| --- | --- | --- |
| 1 | C3-C4-C6-C7 171°; C4-C6-C7-O8 -28°; C6-C7-O9-H16 177° | 0.000 |
| 2 | C3-C4-C6-C7 71°; C4-C6-C7-O8 23°; C6-C7-O9-H16 -177° | 0.014 |
| 3 | C3-C4-C6-C7 -179°; C4-C6-C7-O8 134°; C6-C7-O9-H16 -180° | 0.025 |
| 4 | C3-C4-C6-C7 -58°; C4-C6-C7-O8 85°; C6-C7-O9-H16 179° | 0.103 |
| 5 | C3-C4-C6-C7 -60°; C4-C6-C7-O8 6°; C6-C7-O9-H16 -180° | 0.108 |

**C[C@@H](c1ccc2n[nH]nc2c1)C1CCCC1**

| conformer | shape | energy above the lowest (eV) |
| --- | --- | --- |
| 1 | C1-C2-C3-C4 61°; C1-C2-C12-C13 177° | 0.000 |
| 2 | C1-C2-C3-C4 62°; C1-C2-C12-C13 177° | 0.002 |
| 3 | C1-C2-C3-C4 -116°; C1-C2-C12-C13 178° | 0.030 |
| 4 | C1-C2-C3-C4 -145°; C1-C2-C12-C13 -60° | 0.058 |
| 5 | C1-C2-C3-C4 45°; C1-C2-C12-C13 -68° | 0.065 |

**CO[C@@H]1C[C@](NC(C)=O)(N(C)C)OCO1**

| conformer | shape | energy above the lowest (eV) |
| --- | --- | --- |
| 1 | C1-O2-C3-C4 -171°; C4-C5-N6-C7 -11°; C5-N6-C7-C8 -177°; C4-C5-N10-C11 58°; O2 on C3 equatorial; N6 on C5 axial; N10 on C5 equatorial | 0.000 |
| 2 | C1-O2-C3-C4 -170°; C4-C5-N6-C7 -28°; C5-N6-C7-C8 176°; C4-C5-N10-C11 -62° | 0.071 |
| 3 | C1-O2-C3-C4 -172°; C4-C5-N6-C7 57°; C5-N6-C7-C8 167°; C4-C5-N10-C11 48°; O2 on C3 axial; N6 on C5 equatorial; N10 on C5 axial | 0.072 |
| 4 | C1-O2-C3-C4 57°; C4-C5-N6-C7 -20°; C5-N6-C7-C8 -175°; C4-C5-N10-C11 -68°; O2 on C3 equatorial; N6 on C5 axial; N10 on C5 equatorial | 0.114 |
| 5 | C1-O2-C3-C4 -173°; C4-C5-N6-C7 69°; C5-N6-C7-C8 -10°; C4-C5-N10-C11 47°; O2 on C3 axial; N6 on C5 equatorial; N10 on C5 axial | 0.117 |

**C(=N/[C@@H]1C[C@H]2CC[C@@H]3CC[C@@]32CO1)/c1ccccn1**

| conformer | shape | energy above the lowest (eV) |
| --- | --- | --- |
| 1 | C1-N2-C3-C4 178°; N2-C1-C14-C15 -148°; N2 on C3 axial; C6 on C5 equatorial; C10 on C11 equatorial; C8 on C11 axial | 0.000 |
| 2 | C1-N2-C3-C4 -149°; N2-C1-C14-C15 -38° | 0.049 |
| 3 | C1-N2-C3-C4 -107°; N2-C1-C14-C15 37° | 0.081 |
| 4 | C1-N2-C3-C4 -96°; N2-C1-C14-C15 -158° | 0.087 |
| 5 | C1-N2-C3-C4 149°; N2-C1-C14-C15 43° | 0.114 |

**CC(=O)Nc1nnc2c(c1S)C[C@@H](Oc1cn[nH]c1)CCC2**

| conformer | shape | energy above the lowest (eV) |
| --- | --- | --- |
| 1 | C1-C2-N4-C5 -163°; C2-N4-C5-N6 123°; C9-C10-S11-H27 -145°; C12-C13-O14-C15 -76°; C13-O14-C15-C16 169° | 0.000 |
| 2 | C1-C2-N4-C5 -167°; C2-N4-C5-N6 126°; C9-C10-S11-H27 -142°; C12-C13-O14-C15 -163°; C13-O14-C15-C16 11° | 0.055 |
| 3 | C1-C2-N4-C5 -13°; C2-N4-C5-N6 -19°; C9-C10-S11-H27 138°; C12-C13-O14-C15 -65°; C13-O14-C15-C16 157° | 0.061 |
| 4 | C1-C2-N4-C5 -170°; C2-N4-C5-N6 127°; C9-C10-S11-H27 -140°; C12-C13-O14-C15 -163°; C13-O14-C15-C16 13° | 0.129 |
| 5 | C1-C2-N4-C5 -165°; C2-N4-C5-N6 126°; C9-C10-S11-H27 -142°; C12-C13-O14-C15 -161°; C13-O14-C15-C16 6° | 0.131 |

**C=C[C@@H](C=O)/C=C\S**

| conformer | shape | energy above the lowest (eV) |
| --- | --- | --- |
| 1 | C1-C2-C3-C4 117°; C2-C3-C4-O5 -135°; C2-C3-C6-C7 162°; C6-C7-S8-H16 18° | 0.000 |
| 2 | C1-C2-C3-C4 113°; C2-C3-C4-O5 116°; C2-C3-C6-C7 80°; C6-C7-S8-H16 158° | 0.001 |
| 3 | C1-C2-C3-C4 21°; C2-C3-C4-O5 -131°; C2-C3-C6-C7 160°; C6-C7-S8-H16 17° | 0.022 |
| 4 | C1-C2-C3-C4 -148°; C2-C3-C4-O5 -1°; C2-C3-C6-C7 138°; C6-C7-S8-H16 -161° | 0.024 |